Proton affinities of Nc1ccc(CP(=O)(O)O)cc1, computed (gas phase, 298.15 K, ±0.02 eV)

| ion formed | atom | proton affinity (eV) |
| --- | --- | --- |
| Nc1ccc(CP(O)(O)=[OH+])cc1 | O | 9.271 |
| [NH3+]c1ccc(CP(=O)(O)O)cc1 | N | 9.173 |
| Nc1ccc(CP(=O)(O)[OH2+])cc1 | O | 7.963 |